Distorted molecules: computed positions (bohr) and forces (hartree/bohr, ±0.00018); atoms in the order of the SMILES, hydrogens last

**C=C[C@H](C=O)OC(C)=O**

Energy above the relaxed shape: 0.0324 hartree

17
positions, forces
C 3.541 0.393 -4.371 0.0537 0.0319 -0.0480
C 1.581 -0.430 -3.185 -0.0365 -0.0423 0.0211
C 1.311 -0.233 -0.374 -0.0226 0.0223 -0.0009
C 1.964 -2.670 1.008 0.0150 0.0057 -0.0221
O 0.442 -4.051 1.949 0.0048 -0.0017 0.0051
O -1.389 0.350 0.030 0.0519 -0.0197 0.0013
C -1.796 0.911 2.434 -0.0837 0.0643 -0.0032
C -4.577 1.517 2.787 -0.0185 -0.0661 0.0331
O -0.456 1.635 4.075 0.0582 -0.0175 0.0127
H 3.823 0.080 -6.428 -0.0052 0.0006 0.0181
H 4.982 1.634 -3.537 -0.0076 -0.0090 0.0015
H 0.218 -1.669 -4.206 0.0081 0.0127 0.0133
H 2.541 1.304 0.431 -0.0130 -0.0127 -0.0081
H 4.061 -3.006 0.798 -0.0129 -0.0072 0.0096
H -5.439 2.819 1.534 0.0012 0.0157 -0.0113
H -4.914 1.892 4.832 0.0044 0.0073 -0.0200
H -5.587 -0.331 2.501 0.0029 0.0157 -0.0023

**OC[C@H](CCCl)C1CCC1**

Energy above the relaxed shape: 0.0536 hartree

25
positions, forces
O 4.058 3.008 -0.251 -0.0277 0.0181 0.0044
C 1.546 2.870 -1.423 0.0607 -0.0059 -0.0162
C -0.268 1.223 -0.197 0.0217 -0.0727 0.0520
C -0.476 1.596 2.703 -0.0474 0.0541 0.0064
C -1.297 4.437 3.266 0.0453 -0.0088 -0.0456
Cl -4.051 5.463 1.680 -0.0041 -0.0025 -0.0017
C 0.500 -1.671 -0.522 0.0195 0.0540 0.0524
C 0.580 -2.676 -3.019 0.0109 -0.0684 -0.0993
C -0.593 -5.306 -2.016 0.0905 0.0529 0.0585
C -1.324 -3.686 0.345 -0.0369 -0.0089 -0.0044
H 4.764 1.392 -0.385 0.0117 -0.0225 -0.0012
H 0.955 4.755 -1.391 -0.0109 0.0287 -0.0074
H 1.959 2.185 -3.346 -0.0123 0.0085 0.0004
H -2.025 1.417 -1.118 -0.0253 0.0048 -0.0068
H -2.193 0.644 3.544 0.0291 -0.0094 -0.0101
H 1.309 1.470 3.791 -0.0113 -0.0130 -0.0103
H 0.281 5.675 2.652 -0.0118 -0.0045 -0.0001
H -1.514 4.811 5.164 -0.0105 0.0018 0.0426
H 2.390 -2.003 0.353 -0.0127 0.0044 0.0026
H 2.386 -2.963 -4.245 -0.0253 0.0117 0.0284
H -0.782 -1.887 -4.332 -0.0051 0.0080 0.0000
H 1.014 -6.535 -1.407 -0.0135 0.0047 -0.0107
H -1.901 -6.266 -2.969 -0.0527 -0.0349 -0.0396
H -1.060 -4.486 2.218 -0.0013 -0.0013 -0.0004
H -3.363 -3.120 0.111 0.0195 0.0012 0.0062